Proton affinities, calculated (isolated molecules, 298.15 K, ±2 kJ/mol)

CCOC1CC(C)CC1Oc1ccc2nncnc2c1:

ion formed	atom	proton affinity (kJ/mol)
CCOC1CC(C)CC1Oc1ccc2n[nH+]cnc2c1	N	956
CCOC1CC(C)CC1Oc1ccc2[nH+]ncnc2c1	N	930
CCOC1CC(C)CC1Oc1ccc2nnc[nH+]c2c1	N	918
CC[OH+]C1CC(C)CC1Oc1ccc2nncnc2c1	O	838
CCOC1CC(C)CC1[OH+]c1ccc2nncnc2c1	O	820

Cc1ncnn1COC(C(N)=O)N(C)C:

ion formed	atom	proton affinity (kJ/mol)
Cc1ncnn1COC(C(N)=O)[NH+](C)C	N	972
Cc1nc[nH+]n1COC(C(N)=O)N(C)C	N	960
Cc1[nH+]cnn1COC(C(N)=O)N(C)C	N	955
Cc1ncnn1COC(C(N)=[OH+])N(C)C	O	930

C=Cc1nc(C2CC2)co1:

ion formed	atom	proton affinity (kJ/mol)
C=Cc1[nH+]c(C2CC2)co1	N	932

COC(=O)c1ccc2ccc(C(=O)O)cc2n1:

ion formed	atom	proton affinity (kJ/mol)
COC(=O)c1ccc2ccc(C(=O)O)cc2[nH+]1	N	948
COC(=[OH+])c1ccc2ccc(C(=O)O)cc2n1	O	885
COC(=O)c1ccc2ccc(C(O)=[OH+])cc2n1	O	826

COC1CN(C(C)C)CCO1:

ion formed	atom	proton affinity (kJ/mol)
COC1C[NH+](C(C)C)CCO1	N	983
COC1CN(C(C)C)CC[OH+]1	O	850

O=C(C=CCC1CC1)CS:

ion formed	atom	proton affinity (kJ/mol)
[OH+]=C(C=CCC1CC1)CS	O	877

C=CC(C#N)OCC=CC(F)(F)F:

ion formed	atom	proton affinity (kJ/mol)
C=CC(C#[NH+])OCC=CC(F)(F)F	N	778
C=CC(C#N)[OH+]CC=CC(F)(F)F	O	746

C#CCCCCC#N:

ion formed	atom	proton affinity (kJ/mol)
C#CCCCCC#[NH+]	N	807